## Computed bond dissociation enthalpy by substituent (isolated molecules, 298.15 K, machine-learned potential, ±0.02 eV)

substituent,molecule,product,bond dissociation enthalpy (eV)
nitro,O=C(CF)OC[N+](=O)[O-],O=C([CH]F)OC[N+](=O)[O-] + [H],4.051
aminomethyl,NCCOC(=O)CF,NCCOC(=O)[CH]F + [H],4.054
trifluoromethyl,O=C(CF)OCC(F)(F)F,O=C([CH]F)OCC(F)(F)F + [H],4.056
acetyl,CC(=O)COC(=O)CF,CC(=O)COC(=O)[CH]F + [H],4.068
methylthio,CSCOC(=O)CF,CSCOC(=O)[CH]F + [H],4.069
carboxy,O=C(O)COC(=O)CF,O=C(O)COC(=O)[CH]F + [H],4.076
tert-butyl,CC(C)(C)COC(=O)CF,CC(C)(C)COC(=O)[CH]F + [H],4.087
acetoxy,CC(=O)OCOC(=O)CF,CC(=O)OCOC(=O)[CH]F + [H],4.093

substituent,molecule,product,bond dissociation enthalpy (eV)
ethyl,CCN1CCC(O)CC1,CCN1C[CH]C(O)CC1 + [H],4.368
dimethylamino,CN(C)N1CCC(O)CC1,CN(C)N1C[CH]C(O)CC1 + [H],4.372
phenyl,OC1CCN(c2ccccc2)CC1,OC1[CH]CN(c2ccccc2)CC1 + [H],4.376
bromo,OC1CCN(Br)CC1,OC1[CH]CN(Br)CC1 + [H],4.379
methoxycarbonyl,COC(=O)N1CCC(O)CC1,COC(=O)N1C[CH]C(O)CC1 + [H],4.379
nitro,O=[N+]([O-])N1CCC(O)CC1,O=[N+]([O-])N1C[CH]C(O)CC1 + [H],4.393
acetyl,CC(=O)N1CCC(O)CC1,CC(=O)N1C[CH]C(O)CC1 + [H],4.396
benzyl,OC1CCN(Cc2ccccc2)CC1,OC1[CH]CN(Cc2ccccc2)CC1 + [H],4.407